**Computed bond dissociation enthalpies (gas phase, 298.15 K, ±0.5 kcal/mol)**

C#Cc1ccnc(Cc2ccccc2)n1

bond,radicals formed,bond dissociation enthalpy (kcal/mol)
C-H,[C]#Cc1ccnc(Cc2ccccc2)n1 + hydrogen atom ([H]),133.7
C-C,[C]#C + [c]1ccnc(Cc2ccccc2)n1,132.0
C-H,C#Cc1[c]cnc(Cc2ccccc2)n1 + hydrogen atom ([H]),115.3
C-H,C#Cc1ccnc(Cc2[c]cccc2)n1 + hydrogen atom ([H]),113.0
C-H,C#Cc1ccnc(Cc2cc[c]cc2)n1 + hydrogen atom ([H]),112.8
C-H,C#Cc1ccnc(Cc2c[c]ccc2)n1 + hydrogen atom ([H]),112.5
C-H,C#Cc1c[c]nc(Cc2ccccc2)n1 + hydrogen atom ([H]),106.8
C-C,C#Cc1ccnc([CH2])n1 + phenyl radical ([c]1ccccc1),93.4
C-C,C#Cc1ccn[c]n1 + benzyl radical ([CH2]c1ccccc1),90.3
C-H,C#Cc1ccnc([CH]c2ccccc2)n1 + hydrogen atom ([H]),82.3

CCc1cc(OC(C)=O)no1

bond,radicals formed,bond dissociation enthalpy (kcal/mol)
C-H,CCc1[c]c(OC(C)=O)no1 + hydrogen atom ([H]),121.5
C-C,ethyl radical ([CH2]C) + CC(=O)Oc1c[c]on1,111.8
C-H,[CH2]Cc1cc(OC(C)=O)no1 + hydrogen atom ([H]),102.7
C-O,CCc1c[c]no1 + CC([O])=O,102.4
C-H,[CH2]C(=O)Oc1cc(CC)on1 + hydrogen atom ([H]),98.4
C-C,CCc1cc(O[C]=O)no1 + methyl radical ([CH3]),94.7
C-H,C[CH]c1cc(OC(C)=O)no1 + hydrogen atom ([H]),87.3
C-C,methyl radical ([CH3]) + [CH2]c1cc(OC(C)=O)no1,78.0
C-O,CCc1cc([O])no1 + acetyl radical (C[C]=O),77.5

FC(F)CCBr

bond,radicals formed,bond dissociation enthalpy (kcal/mol)
C-F,fluorine atom ([F]) + F[CH]CCBr,121.4
C-H,F[C](F)CCBr + hydrogen atom ([H]),102.0
C-H,FC(F)[CH]CBr + hydrogen atom ([H]),99.8
C-H,FC(F)C[CH]Br + hydrogen atom ([H]),99.1
C-C,F[CH]F + [CH2]CBr,93.2
C-C,[CH2]C(F)F + [CH2]Br,91.7
C-Br,[CH2]CC(F)F + bromine atom ([Br]),70.5

COC(=O)CC(C)Cc1ccccc1

bond,radicals formed,bond dissociation enthalpy (kcal/mol)
C-H,COC(=O)CC(C)Cc1cc[c]cc1 + hydrogen atom ([H]),112.8
C-H,COC(=O)CC(C)Cc1c[c]ccc1 + hydrogen atom ([H]),112.7
C-H,COC(=O)CC(C)Cc1[c]cccc1 + hydrogen atom ([H]),112.6
C-C,[CH2]C(C)CC(=O)OC + phenyl radical ([c]1ccccc1),103.7
C-H,[CH2]C(CC(=O)OC)Cc1ccccc1 + hydrogen atom ([H]),101.9
C-O,methoxy radical (C[O]) + CC(C[C]=O)Cc1ccccc1,100.6
C-H,[CH2]OC(=O)CC(C)Cc1ccccc1 + hydrogen atom ([H]),99.4
C-H,COC(=O)C[C](C)Cc1ccccc1 + hydrogen atom ([H]),96.8
C-C,CO[C]=O + [CH2]C(C)Cc1ccccc1,94.6
C-H,COC(=O)[CH]C(C)Cc1ccccc1 + hydrogen atom ([H]),94.3
C-C,COC(=O)C[CH]Cc1ccccc1 + methyl radical ([CH3]),89.5
C-H,COC(=O)CC(C)[CH]c1ccccc1 + hydrogen atom ([H]),89.1
C-O,methyl radical ([CH3]) + CC(CC([O])=O)Cc1ccccc1,87.4
C-C,[CH2]C(=O)OC + C[CH]Cc1ccccc1,85.9
C-C,C[CH]CC(=O)OC + benzyl radical ([CH2]c1ccccc1),77.2

COC(=O)CN=CCF

bond,radicals formed,bond dissociation enthalpy (kcal/mol)
C-O,methoxy radical (C[O]) + O=[C]CN=CCF,100.2
C-H,[CH2]OC(=O)CN=CCF + hydrogen atom ([H]),99.7
C-F,[CH2]C=NCC(=O)OC + fluorine atom ([F]),99.6
C-H,COC(=O)CN=[C]CF + hydrogen atom ([H]),98.1
C-C,[CH]=NCC(=O)OC + [CH2]F,90.7
C-O,methyl radical ([CH3]) + [O]C(=O)CN=CCF,88.6
C-H,COC(=O)CN=C[CH]F + hydrogen atom ([H]),87.6
C-H,COC(=O)[CH]N=CCF + hydrogen atom ([H]),85.5
C-C,CO[C]=O + [CH2]N=CCF,79.3
C-N,[CH2]C(=O)OC + [N]=CCF,70.3

NC(=O)NC1CCC1

bond,radicals formed,bond dissociation enthalpy (kcal/mol)
N-H,[NH]C(=O)NC1CCC1 + hydrogen atom ([H]),106.5
N-H,NC(=O)[N]C1CCC1 + hydrogen atom ([H]),101.3
C-H,NC(=O)NC1C[CH]C1 + hydrogen atom ([H]),100.4
C-H,NC(=O)NC1[CH]CC1 + hydrogen atom ([H]),100.3
C-N,amino radical ([NH2]) + O=[C]NC1CCC1,95.7
C-H,NC(=O)N[C]1CCC1 + hydrogen atom ([H]),93.8
C-N,[NH]C(N)=O + [CH]1CCC1,93.4
C-N,N[C]=O + [NH]C1CCC1,93.1